Loss of water by substituent (computed, isolated molecules, 298.15 K, machine-learned potential, ±3 kJ/mol)

substituent: molecule | product | reaction enthalpy (kJ/mol)
H: CC(CO)OC(F)(F)F | C=C(C)OC(F)(F)F + O | 36.1
vinyl: C=CCC(CO)OC(F)(F)F | C=CCC(=C)OC(F)(F)F + O | 39.4
trifluoromethyl: OCC(CC(F)(F)F)OC(F)(F)F | C=C(CC(F)(F)F)OC(F)(F)F + O | 40.6
4-cyanophenyl: N#Cc1ccc(CC(CO)OC(F)(F)F)cc1 | C=C(Cc1ccc(C#N)cc1)OC(F)(F)F + O | 41.7
carbamoyl: NC(=O)CC(CO)OC(F)(F)F | C=C(CC(N)=O)OC(F)(F)F + O | 42.0
bromo: OCC(CBr)OC(F)(F)F | C=C(CBr)OC(F)(F)F + O | 42.9
aminomethyl: NCCC(CO)OC(F)(F)F | C=C(CCN)OC(F)(F)F + O | 44.7